# Conformers of C[Si](C)(C)[C@@]1(C(=O)[C@H]2C[C@H](F)C2)C[C@@H](CO)N1 (computed, gas phase, atoms numbered as in the SMILES, hydrogens last, from a machine-learned potential, ±0.004 eV)

conformer  shape                                                                                                                                relative energy (eV)
1          C1-Si2-C5-C6 48°; Si2-C5-C6-O7 -109°; C5-C6-C8-C9 134°; C13-C14-C15-O16 55°; C14-C15-O16-H38 45°; hydrogen bond O16-H···N17 2.25 Å   0.000
2          C1-Si2-C5-C6 -67°; Si2-C5-C6-O7 -107°; C5-C6-C8-C9 128°; C13-C14-C15-O16 55°; C14-C15-O16-H38 44°; hydrogen bond O16-H···N17 2.26 Å  0.002
3          C1-Si2-C5-C6 62°; Si2-C5-C6-O7 -104°; C5-C6-C8-C9 123°; C13-C14-C15-O16 -71°; C14-C15-O16-H38 178°                                   0.136
4          C1-Si2-C5-C6 74°; Si2-C5-C6-O7 96°; C5-C6-C8-C9 134°; C13-C14-C15-O16 56°; C14-C15-O16-H38 42°; hydrogen bond O16-H···N17 2.22 Å     0.161
5          C1-Si2-C5-C6 -64°; Si2-C5-C6-O7 82°; C5-C6-C8-C9 166°; C13-C14-C15-O16 56°; C14-C15-O16-H38 -71°                                     0.215